## Geometry (calculated, isolated molecules, Å, at the energy minimum)

### CS(=O)(=O)c1cc2[nH]nnc2cn1, C6H6N4O2S

19
C6H6N4O2S
C -1.832 0.297 -0.295
O 2.075 1.508 -1.494
C -0.571 0.773 -0.667
C -0.841 -1.061 1.443
H -0.377 1.464 -1.472
C -1.974 -0.613 0.753
H 4.087 -0.259 -0.454
O 2.524 1.625 0.945
N -3.309 -0.915 0.904
C 0.456 0.272 0.103
H -0.915 -1.774 2.252
H -3.462 1.076 -1.449
N -3.969 -0.251 0.022
C 3.063 -0.590 -0.296
N 0.358 -0.614 1.117
H 2.718 -1.187 -1.135
N -3.102 0.489 -0.718
S 2.103 0.883 -0.203
H 2.966 -1.124 0.644

Rotational constants (GHz): 2.051, 0.428, 0.383

### CS(=O)(=O)c1cc2[nH]nnc2nc1/C=C\c1nc[nH]n1, C10H9N7O2S

29
C10H9N7O2S
O 3.246 0.749 -1.120
H 0.577 -3.280 3.491
H 1.995 -0.557 -3.299
N -0.112 0.739 1.759
C 1.380 -0.534 -2.401
C 1.454 -1.587 1.152
S 2.517 -0.482 -1.055
H 0.760 0.357 -2.377
H 2.060 -2.441 0.887
C -0.354 2.375 -0.816
H 1.628 2.487 -0.150
H 0.778 -1.433 -2.317
N -2.730 2.301 -1.294
N -1.764 0.306 -0.830
N -3.632 1.301 -1.345
C -3.044 0.126 -1.069
C 1.472 -0.446 0.377
H -4.591 1.499 -1.561
H -0.298 3.329 -1.321
N -0.881 -0.562 3.647
C -0.133 -0.367 2.508
N -0.630 -1.747 4.089
C -1.616 1.661 -0.967
H -3.572 -0.812 -1.060
O 3.221 -1.732 -1.024
C 0.705 1.926 -0.134
C 0.613 -1.522 2.259
C 0.681 0.697 0.698
N 0.268 -2.351 3.273

Rotational constants (GHz): 0.362, 0.321, 0.202

### CS(=O)(=O)c1cc2c([C@@H](N)Oc3ccccc3)c[nH]c2cn1, C15H15N3O3S

37
C15H15N3O3S
N 0.020 2.470 1.277
N -0.805 -1.947 1.428
H -0.347 2.340 2.210
C -4.577 -0.216 -3.520
C 4.234 -0.809 -0.366
S -4.315 0.913 -2.191
C 3.054 -0.180 0.030
H -1.826 1.631 -0.976
H 1.026 -1.252 2.285
O 1.937 1.183 1.723
H -3.627 -0.413 -4.009
H 0.577 3.312 1.258
C -2.075 0.628 -0.664
C 4.171 0.581 2.032
H 2.174 -0.264 -0.589
C 5.332 -0.057 1.629
H 6.211 -0.005 2.256
C -2.901 -1.940 0.031
H 6.281 -1.246 0.107
N -3.644 -1.228 -0.801
C 3.028 0.524 1.232
C 0.788 1.341 0.871
H -5.016 -1.124 -3.118
H 4.249 -1.350 -1.302
C 5.374 -0.754 0.422
C -3.223 0.011 -1.116
O -3.584 2.045 -2.683
H 4.125 1.133 2.960
H -3.247 -2.937 0.276
C -1.723 -1.413 0.561
H 1.150 1.531 -0.143
H -5.263 0.285 -4.199
O -5.568 1.107 -1.524
H -0.847 -2.859 1.841
C 0.196 -1.029 1.637
C -0.055 0.106 0.916
C -1.285 -0.118 0.219

Rotational constants (GHz): 0.630, 0.116, 0.112

### CS(=O)(=O)c1cc2c(/C=N/[C@@H]3CCNC3)cncc2[nH]1, C13H16N4O2S

36
C13H16N4O2S
C 0.379 2.763 2.205
C 2.877 -0.056 -2.292
H 2.415 -1.861 0.173
H 4.516 -2.119 -1.805
C -2.027 1.722 1.653
H -4.106 1.252 1.439
O -5.231 -0.282 -0.121
C 3.284 -1.444 -0.337
C 1.593 1.314 0.634
C -3.826 -2.396 0.419
H -0.824 -0.402 -0.609
C 2.937 0.014 -0.757
H 3.704 0.719 -0.416
O -3.601 -1.115 -1.820
C -1.883 2.752 2.588
H 1.329 3.214 2.466
H -2.734 3.163 3.118
C 0.348 1.751 1.259
N 1.636 0.371 -0.221
H 2.499 1.847 0.947
H 2.065 0.552 -2.685
H 3.816 0.306 -2.713
C -2.756 0.147 0.274
N -3.143 1.049 1.232
H -4.602 -3.046 0.020
H 1.691 -1.860 -2.440
H -3.988 -2.211 1.477
N 3.540 -2.219 -1.552
H 3.046 -1.847 -3.572
C 2.730 -1.553 -2.573
C -1.400 0.192 0.076
H 4.133 -1.493 0.341
C -0.916 1.200 0.961
H -2.841 -2.815 0.234
N -0.694 3.262 2.858
S -3.968 -0.875 -0.461

Rotational constants (GHz): 0.381, 0.199, 0.139